**Vibrations, calculated (gas phase, harmonic)**

**Cc1c(C#N)cc(Cl)cc1CCCc1oc([Si](C)(C)C)cc1CN, C19H25ClN2OSi**

Frequencies (harmonic, cm-1): 11, 17, 38, 48, 49, 56, 61, 76, 83, 100, 120, 135, 140, 149, 152, 162, 176, 183, 187, 192, 202, 218, 232, 239, 261, 281, 285, 313, 323, 360, 377, 383, 410, 415, 418, 437, 468, 522, 536, 581, 598, 614, 628, 636, 660, 665, 678, 707, 708, 726, 733, 757, 769, 773, 843, 850, 855, 864, 866, 867, 872, 891, 893, 907, 924, 952, 981, 992, 1033, 1051, 1056, 1059, 1091, 1112, 1117, 1136, 1173, 1189, 1211, 1219, 1233, 1250, 1263, 1280, 1286, 1288, 1294, 1298, 1313, 1316, 1369, 1379, 1387, 1406, 1420, 1440, 1444, 1455, 1458, 1461, 1467, 1469, 1477, 1479, 1483, 1490, 1493, 1501, 1509, 1516, 1545, 1620, 1631, 1654, 1676, 2276, 2984, 3028, 3028, 3028, 3028, 3036, 3040, 3041, 3047, 3079, 3080, 3102, 3107, 3111, 3111, 3112, 3115, 3116, 3119, 3145, 3197, 3216, 3249, 3499, 3590
Zero-point energy: 251.0 kcal/mol
Entropy at 298.15 K (vibrations below 60 cm^-1 counted as 60): 749.1 J/(mol K)
Rotational constants (GHz): 0.214, 0.198, 0.166

**Cc1ncn(P(C)C)n1, C5H10N3P**

Frequencies (harmonic, cm-1): 62, 86, 110, 149, 187, 210, 240, 252, 318, 333, 397, 460, 656, 698, 708, 715, 730, 840, 883, 890, 912, 980, 991, 1022, 1046, 1072, 1140, 1245, 1316, 1330, 1349, 1368, 1411, 1456, 1469, 1469, 1485, 1489, 1491, 1499, 1572, 3038, 3038, 3057, 3127, 3128, 3130, 3141, 3142, 3155, 3260
Zero-point energy: 96.1 kcal/mol
Entropy at 298.15 K (vibrations below 60 cm^-1 counted as 60): 415.6 J/(mol K)
Rotational constants (GHz): 2.901, 0.880, 0.821

**NC(=O)[C@H]1C[C@H](C(F)(F)F)CO1, C6H8F3NO2**

Frequencies (harmonic, cm-1): 20, 58, 64, 79, 148, 222, 285, 323, 360, 383, 407, 484, 491, 513, 578, 587, 635, 694, 713, 765, 842, 879, 945, 955, 972, 1016, 1076, 1098, 1121, 1137, 1167, 1207, 1216, 1268, 1287, 1304, 1315, 1340, 1350, 1391, 1404, 1444, 1502, 1536, 1600, 1772, 3060, 3079, 3086, 3095, 3114, 3161, 3598, 3739
Zero-point energy: 94.2 kcal/mol
Entropy at 298.15 K (vibrations below 60 cm^-1 counted as 60): 441.9 J/(mol K)
Rotational constants (GHz): 1.848, 0.549, 0.507

**C=C(C)CN(C)/C=C\COC, C9H17NO**

Frequencies (harmonic, cm-1): 27, 59, 69, 85, 124, 131, 169, 179, 214, 227, 261, 290, 310, 371, 408, 439, 450, 516, 560, 686, 716, 729, 839, 890, 919, 956, 969, 973, 989, 996, 1022, 1074, 1081, 1118, 1146, 1151, 1185, 1216, 1221, 1254, 1275, 1293, 1335, 1402, 1406, 1411, 1418, 1437, 1456, 1472, 1485, 1489, 1496, 1497, 1502, 1508, 1516, 1525, 1534, 1696, 1712, 2966, 2983, 2983, 2993, 3024, 3029, 3038, 3075, 3082, 3083, 3129, 3133, 3134, 3144, 3151, 3196, 3236
Zero-point energy: 156.2 kcal/mol
Entropy at 298.15 K (vibrations below 60 cm^-1 counted as 60): 481.8 J/(mol K)
Rotational constants (GHz): 1.185, 0.892, 0.591